Enthalpies of homolysis of C#CCOc1ccn[nH]1, computed (isolated molecules, 298.15 K, ±0.5 kcal/mol)

{"bond": "C-H", "radicals_formed": "[C]#CCOc1ccn[nH]1 + [H] (hydrogen atom)", "enthalpy_of_homolysis_kcal_per_mol": 133.6}
{"bond": "C-H", "radicals_formed": "C#CCOc1[c]cn[nH]1 + [H] (hydrogen atom)", "enthalpy_of_homolysis_kcal_per_mol": 121.1}
{"bond": "C-C", "radicals_formed": "[C]#C + [CH2]Oc1ccn[nH]1", "enthalpy_of_homolysis_kcal_per_mol": 120.6}
{"bond": "C-H", "radicals_formed": "C#CCOc1c[c]n[nH]1 + [H] (hydrogen atom)", "enthalpy_of_homolysis_kcal_per_mol": 116.6}
{"bond": "C-O", "radicals_formed": "C#CC[O] + [c]1ccn[nH]1", "enthalpy_of_homolysis_kcal_per_mol": 107.0}
{"bond": "N-H", "radicals_formed": "C#CCOC1=CC=N[N]1 + [H] (hydrogen atom)", "enthalpy_of_homolysis_kcal_per_mol": 95.8}
{"bond": "C-H", "radicals_formed": "C#C[CH]Oc1ccn[nH]1 + [H] (hydrogen atom)", "enthalpy_of_homolysis_kcal_per_mol": 87.3}
{"bond": "C-O", "radicals_formed": "C#C[CH2] + [O]c1ccn[nH]1", "enthalpy_of_homolysis_kcal_per_mol": 41.9}